**Enthalpies of homolysis (computed, gas phase, 298.15 K, machine-learned potential, ±0.4 kcal/mol)**

**C=C(C)C(C)=CC(F)F**

bond,radicals formed,enthalpy of homolysis (kcal/mol)
C-C,C=[C]C(C)=CC(F)F + [CH3] (methyl radical),91.1
C-C,C=[C]C + C[C]=CC(F)F,108.2
C-C,C=C(C)[C]=CC(F)F + [CH3] (methyl radical),91.8
C-C,[CH]=C(C)C(=C)C + F[CH]F,103.9
C-F,C=C(C)C(C)=C[CH]F + [F] (fluorine atom),100.9
C-H,[CH]=C(C)C(C)=CC(F)F + [H] (hydrogen atom),112.3
C-H,[CH2]C(=C)C(C)=CC(F)F + [H] (hydrogen atom),89.4
C-H,[CH2]C(=CC(F)F)C(=C)C + [H] (hydrogen atom),89.9
C-H,C=C(C)C(C)=[C]C(F)F + [H] (hydrogen atom),111.1
C-H,C=C(C)C(C)=C[C](F)F + [H] (hydrogen atom),86.4

**C=C(C)C(C)=CC1CC1**

bond,radicals formed,enthalpy of homolysis (kcal/mol)
C-C,C=[C]C(C)=CC1CC1 + [CH3] (methyl radical),89.3
C-C,C=[C]C + C[C]=CC1CC1,108.3
C-C,C=C(C)[C]=CC1CC1 + [CH3] (methyl radical),91.4
C-C,[CH]=C(C)C(=C)C + [CH]1CC1,108.9
C-H,[CH]=C(C)C(C)=CC1CC1 + [H] (hydrogen atom),111.7
C-H,[CH2]C(=C)C(C)=CC1CC1 + [H] (hydrogen atom),89.1
C-H,[CH2]C(=CC1CC1)C(=C)C + [H] (hydrogen atom),88.1
C-H,C=C(C)C(C)=[C]C1CC1 + [H] (hydrogen atom),105.8
C-H,C=C(C)C(C)=C[C]1CC1 + [H] (hydrogen atom),89.1
C-H,C=C(C)C(C)=CC1[CH]C1 + [H] (hydrogen atom),106.9

**C=C(C)C(C)C**

bond,radicals formed,enthalpy of homolysis (kcal/mol)
C-C,C=[C]C(C)C + [CH3] (methyl radical),98.4
C-C,C=[C]C + C[CH]C (isopropyl radical),95.8
C-C,C=C(C)[CH]C + [CH3] (methyl radical),75.1
C-H,[CH]=C(C)C(C)C + [H] (hydrogen atom),111.7
C-H,[CH2]C(=C)C(C)C + [H] (hydrogen atom),88.3
C-H,C=C(C)[C](C)C + [H] (hydrogen atom),84.9
C-H,[CH2]C(C)C(=C)C + [H] (hydrogen atom),101.4

**C=C(C)C(F)F**

bond,radicals formed,enthalpy of homolysis (kcal/mol)
C-C,C=[C]C(F)F + [CH3] (methyl radical),104.2
C-C,C=[C]C + F[CH]F,103.1
C-F,C=C(C)[CH]F + [F] (fluorine atom),107.2
C-H,[CH]=C(C)C(F)F + [H] (hydrogen atom),112.6
C-H,[CH2]C(=C)C(F)F + [H] (hydrogen atom),90.3
C-H,C=C(C)[C](F)F + [H] (hydrogen atom),92.6

**C=C(C)C(N)=O**

bond,radicals formed,enthalpy of homolysis (kcal/mol)
C-C,C=[C]C(N)=O + [CH3] (methyl radical),100.6
C-C,C=[C]C + N[C]=O,95.8
C-N,C=C(C)[C]=O + [NH2] (amino radical),97.0
C-H,[CH]=C(C)C(N)=O + [H] (hydrogen atom),110.1
C-H,[CH2]C(=C)C(N)=O + [H] (hydrogen atom),89.0
N-H,C=C(C)C([NH])=O + [H] (hydrogen atom),110.2

**C=C(C)C1CCC1 (isopropenylcyclobutane)**

bond,radicals formed,enthalpy of homolysis (kcal/mol)
C-C,C=[C]C1CCC1 + [CH3] (methyl radical),98.7
C-C,C=[C]C + [CH]1CCC1,99.6
C-H,[CH]=C(C)C1CCC1 + [H] (hydrogen atom),111.9
C-H,[CH2]C(=C)C1CCC1 + [H] (hydrogen atom),89.1
C-H,C=C(C)[C]1CCC1 + [H] (hydrogen atom),85.5
C-H,C=C(C)C1[CH]CC1 + [H] (hydrogen atom),101.0
C-H,C=C(C)C1C[CH]C1 + [H] (hydrogen atom),100.5

**C=C(C)C1CO1 (isopropenyloxirane)**

bond,radicals formed,enthalpy of homolysis (kcal/mol)
C-C,C=[C]C1CO1 + [CH3] (methyl radical),100.5
C-C,C=[C]C + [CH]1CO1,105.0
C-H,[CH]=C(C)C1CO1 + [H] (hydrogen atom),112.1
C-H,[CH2]C(=C)C1CO1 + [H] (hydrogen atom),88.2
C-H,C=C(C)[C]1CO1 + [H] (hydrogen atom),94.7
C-H,C=C(C)C1[CH]O1 + [H] (hydrogen atom),104.6

**C=C(C)C=O**

bond,radicals formed,enthalpy of homolysis (kcal/mol)
C-C,C=[C]C=O + [CH3] (methyl radical),105.0
C-C,C=[C]C + [CH]=O (formyl radical),95.5
C-H,[CH]=C(C)C=O + [H] (hydrogen atom),112.3
C-H,[CH2]C(=C)C=O + [H] (hydrogen atom),90.2
C-H,C=C(C)[C]=O + [H] (hydrogen atom),91.1